One bond to hydrogen stretched or pressed: calculated positions (Å) and forces (eV/Å, ±0.009); atoms in the order of the SMILES, hydrogens last

molecule,bond,relaxed length (Å),length (Å),"force on H, away from its neighbour (eV/Å)",energy above the relaxed shape (eV)
CCCC(OC(C)=O)OC(C)=O,C11–H24,1.089,0.957,6.452,0.370
CC(=O)Nc1cc(O)n[nH]1,C6–H15,1.073,1.288,-4.399,0.575
NCCC(=O)NCC(N)=O,N6–H17,1.013,1.114,-2.981,0.169

**CCCC(OC(C)=O)OC(C)=O**

atom x y z Fx Fy Fz
C1 -3.246 0.599 1.693 0.011 -0.001 -0.007
C2 -2.249 0.539 0.545 -0.017 -0.012 -0.005
C3 -0.846 0.209 1.034 -0.006 -0.005 -0.006
C4 0.166 0.179 -0.080 0.007 0.023 0.015
O5 1.471 -0.097 0.426 -0.006 -0.014 -0.003
C6 2.226 0.985 0.715 0.000 -0.005 0.001
C7 3.623 0.577 1.067 0.010 0.017 -0.003
O8 1.808 2.112 0.686 0.000 0.012 0.002
O9 -0.146 -0.897 -0.939 -0.019 -0.022 0.001
C10 0.465 -0.870 -2.151 0.186 0.042 -0.049
C11 0.090 -2.076 -2.955 6.112 0.374 0.435
O12 1.201 0.011 -2.502 -0.043 -0.014 0.036
H13 -2.960 1.360 2.419 0.002 0.001 -0.002
H14 -4.247 0.835 1.337 -0.003 0.000 -0.001
H15 -3.292 -0.357 2.215 -0.005 -0.003 0.004
H16 -2.564 -0.212 -0.181 0.001 0.009 0.009
H17 -2.231 1.497 0.022 0.002 0.006 -0.003
H18 -0.513 0.964 1.748 0.006 0.005 0.007
H19 -0.829 -0.758 1.539 -0.001 -0.006 0.001
H20 0.201 1.110 -0.641 -0.001 0.002 -0.007
H21 4.163 1.436 1.451 -0.003 -0.010 0.000
H22 4.116 0.202 0.172 -0.003 -0.001 -0.006
H23 3.606 -0.225 1.800 -0.001 -0.004 0.007
H24 -0.863 -2.139 -3.021 -6.422 -0.434 -0.442
H25 0.533 -2.003 -3.941 0.093 0.000 0.027
H26 0.447 -2.971 -2.449 0.098 0.041 -0.010

**CC(=O)Nc1cc(O)n[nH]1**

atom x y z Fx Fy Fz
C1 -0.123 2.218 -2.303 -0.010 0.000 0.019
C2 -0.104 1.610 -0.926 0.000 0.019 -0.027
O3 -0.181 2.287 0.084 0.002 0.002 0.012
N4 0.002 0.249 -0.886 -0.001 -0.010 -0.011
C5 0.035 -0.513 0.278 -0.001 0.004 -0.182
C6 0.125 -1.883 0.415 0.236 -2.838 -2.931
C7 0.118 -2.057 1.811 0.007 -0.248 0.004
O8 0.188 -3.247 2.440 0.006 0.034 0.024
N9 0.030 -0.924 2.480 0.004 -0.004 -0.046
N10 -0.019 0.025 1.507 0.000 -0.031 0.006
H11 -0.009 1.487 -3.100 -0.004 -0.005 0.000
H12 -1.064 2.748 -2.432 0.005 -0.010 0.001
H13 0.680 2.947 -2.365 0.010 0.006 -0.002
H14 0.060 -0.256 -1.751 0.001 -0.010 0.019
H15 0.199 -2.782 -0.505 -0.248 3.076 3.135
H16 0.172 -3.064 3.385 -0.005 -0.004 -0.015
H17 -0.098 1.005 1.710 0.000 0.020 -0.007

**NCCC(=O)NCC(N)=O**

atom x y z Fx Fy Fz
N1 0.070 -0.608 2.517 -0.022 0.008 -0.036
C2 1.160 0.329 2.220 0.014 0.032 -0.023
C3 1.700 0.115 0.812 -0.002 -0.024 0.021
C4 0.771 0.473 -0.332 -0.169 -0.048 0.089
O5 1.215 0.886 -1.401 0.045 0.017 -0.055
N6 -0.545 0.295 -0.108 -0.813 -1.190 2.549
C7 -1.545 0.633 -1.100 0.041 0.005 0.004
C8 -1.744 -0.451 -2.157 0.011 0.007 -0.014
N9 -0.658 -0.674 -2.930 -0.027 -0.014 0.012
O10 -2.803 -1.038 -2.281 -0.007 -0.017 0.001
H11 0.425 -1.555 2.552 -0.006 -0.015 -0.011
H12 -0.328 -0.413 3.425 -0.021 0.009 0.026
H13 1.990 0.247 2.927 -0.013 -0.015 -0.002
H14 0.760 1.340 2.305 -0.003 -0.008 0.003
H15 2.601 0.706 0.663 0.010 0.005 0.003
H16 1.988 -0.933 0.684 0.005 0.009 -0.005
H17 -0.836 -0.161 0.866 0.961 1.212 -2.555
H18 -1.245 1.559 -1.592 -0.004 0.009 -0.005
H19 -2.498 0.776 -0.603 -0.012 -0.001 -0.008
H20 0.197 -0.166 -2.755 0.007 0.006 0.000
H21 -0.707 -1.401 -3.619 0.005 0.011 0.007